A distorted molecule, computed positions (Å) and forces (kJ/mol/Å, ±0.9). Atoms in the order of the SMILES, hydrogens last

# CC(=O)O[C@@H](C[C@@H]1CO1)Oc1ccccc1

Energy above the relaxed shape: 662.4 kJ/mol

30
positions, forces
C 2.181 -2.405 0.126 -525.8 -613.4 210.0
C 0.763 -1.897 0.208 -356.1 152.8 135.0
O -0.388 -2.379 0.190 291.1 -128.8 -60.9
O 0.763 -0.587 0.473 200.3 121.6 -94.7
C -0.450 0.169 0.639 704.7 205.4 386.7
C -0.465 0.296 2.171 -17.4 1390.2 -546.4
C -0.594 -0.742 2.904 -202.5 -1121.9 681.7
C -0.089 -0.820 4.366 29.3 -81.6 -207.3
O 0.584 -1.507 3.281 50.5 98.0 -71.0
O -0.313 1.349 -0.023 49.0 70.9 612.9
C -0.364 1.443 -1.264 -192.1 197.3 -782.5
C -0.255 2.764 -1.909 31.4 -259.2 -69.8
C -0.313 2.686 -3.443 184.9 981.2 657.6
C -0.503 1.619 -4.098 -143.1 -333.2 -580.4
C -0.712 0.373 -3.520 -67.5 186.7 264.1
C -0.823 0.354 -2.093 316.4 -370.0 -20.7
H 2.643 -2.430 1.088 14.8 33.6 58.5
H 2.679 -1.915 -0.562 247.4 196.2 -332.4
H 1.851 -3.567 -0.106 173.4 254.9 5.6
H -1.160 -0.385 0.416 -660.0 -448.5 -284.4
H -1.374 1.067 2.341 124.2 -168.4 -14.4
H 0.355 1.077 2.465 -79.8 -176.9 -43.3
H -1.446 -1.541 2.567 171.4 201.0 105.6
H 0.479 0.009 4.817 -48.0 -35.7 -30.8
H -0.385 -1.665 4.958 -93.3 56.9 85.3
H -0.035 3.635 -1.192 -32.0 -111.1 -172.6
H -0.151 3.838 -3.938 -56.6 -348.9 106.8
H -0.643 1.862 -5.214 41.9 -123.0 146.7
H -0.975 -0.424 -4.138 -15.5 -139.2 -48.9
H -0.592 -0.800 -1.649 -141.0 313.3 -95.9